## Calculated bond dissociation enthalpies (gas phase, 298.15 K, ±0.4 kcal/mol)

### silylcyclohexane ([SiH3]C1CCCCC1)

| bond | radicals formed | bond dissociation enthalpy (kcal/mol) |
| --- | --- | --- |
| C-Si | [SiH3] + [CH]1CCCCC1 | 83.1 |
| Si-H | [SiH2]C1CCCCC1 + hydrogen atom ([H]) | 92.4 |
| C-H | [SiH3][C]1CCCCC1 + hydrogen atom ([H]) | 94.4 |
| C-H | [SiH3]C1[CH]CCCC1 + hydrogen atom ([H]) | 97.8 |
| C-H | [SiH3]C1CC[CH]CC1 + hydrogen atom ([H]) | 99.0 |
| C-H | [SiH3]C1C[CH]CCC1 + hydrogen atom ([H]) | 99.1 |

### methoxycyclobutane (COC1CCC1)

| bond | radicals formed | bond dissociation enthalpy (kcal/mol) |
| --- | --- | --- |
| C-O | methyl radical ([CH3]) + [O]C1CCC1 | 82.2 |
| C-O | methoxy radical (C[O]) + [CH]1CCC1 | 89.1 |
| C-H | CO[C]1CCC1 + hydrogen atom ([H]) | 95.9 |
| C-H | [CH2]OC1CCC1 + hydrogen atom ([H]) | 96.2 |
| C-H | COC1C[CH]C1 + hydrogen atom ([H]) | 100.5 |
| C-H | COC1[CH]CC1 + hydrogen atom ([H]) | 101.5 |

### C#CCC#CCCC

| bond | radicals formed | bond dissociation enthalpy (kcal/mol) |
| --- | --- | --- |
| C-C | C#CCC#C[CH2] + ethyl radical ([CH2]C) | 78.2 |
| C-H | C#C[CH]C#CCCC + hydrogen atom ([H]) | 80.2 |
| C-H | C#CCC#C[CH]CC + hydrogen atom ([H]) | 89.5 |
| C-C | C#CCC#CC[CH2] + methyl radical ([CH3]) | 90.8 |
| C-H | C#CCC#CC[CH]C + hydrogen atom ([H]) | 99.8 |
| C-H | C#CCC#CCC[CH2] + hydrogen atom ([H]) | 101.7 |
| C-C | C#C[CH2] + [C]#CCCC | 110.4 |
| C-C | [C]#C + [CH2]C#CCCC | 110.7 |
| C-C | [C]#CCC#C + [CH2]CC | 125.4 |
| C-H | [C]#CCC#CCCC + hydrogen atom ([H]) | 133.4 |

### CC(N=[N+]=[N-])C1CO1

| bond | radicals formed | bond dissociation enthalpy (kcal/mol) |
| --- | --- | --- |
| C-N | C[CH]C1CO1 + [N]=[N+]=[N-] | 70.0 |
| C-C | methyl radical ([CH3]) + [N-]=[N+]=N[CH]C1CO1 | 81.1 |
| C-C | C[CH]N=[N+]=[N-] + [CH]1CO1 | 87.0 |
| C-H | C[C](N=[N+]=[N-])C1CO1 + hydrogen atom ([H]) | 89.9 |
| C-H | CC(N=[N+]=[N-])[C]1CO1 + hydrogen atom ([H]) | 102.5 |
| C-H | [CH2]C(N=[N+]=[N-])C1CO1 + hydrogen atom ([H]) | 103.4 |
| C-H | CC(N=[N+]=[N-])C1[CH]O1 + hydrogen atom ([H]) | 104.1 |